Computed deprotonation enthalpies of NC(O)(F)CCl (isolated molecules, 298.15 K, ±1.8 kJ/mol)

ion formed: atom | deprotonation enthalpy (kJ/mol)
NC([O-])(F)CCl: O | 1446